**Reaction thermochemistry, calculated (isolated molecules, 298.15 K, ±0.03 eV)**

reaction	type	ΔH (eV)	Gibbs energy of reaction (eV)
CCCC(C)N[N+](=O)[O-] + ClCl (chlorine) → CC(CCCCl)N[N+](=O)[O-] + Cl (hydrogen chloride)	chlorination of a saturated carbon	-1.244	-1.202
CCCC(C)N[N+](=O)[O-] + C (methane) → CCCC (butane) + CCN[N+](=O)[O-]	exchange of groups with methane	0.235	0.166
CCCC(C)N[N+](=O)[O-] + ClCl (chlorine) → CCCC(CCl)N[N+](=O)[O-] + Cl (hydrogen chloride)	chlorination of a saturated carbon	-1.225	-1.187